Geometry and vibrations (calculated, gas phase, Å, at the energy minimum):

C=CO[C@H](/C=C\c1ccc(N)cc1)CCO, C13H17NO2:

Harmonic vibrations (cm^-1): 31, 32, 53, 76, 95, 124, 149, 164, 185, 220, 261, 287, 293, 324, 377, 384, 397, 420, 478, 492, 499, 507, 556, 606, 610, 641, 677, 712, 727, 758, 781, 826, 831, 850, 851, 856, 908, 954, 960, 974, 988, 995, 997, 1032, 1053, 1082, 1095, 1113, 1137, 1146, 1198, 1206, 1219, 1231, 1250, 1267, 1311, 1322, 1335, 1354, 1356, 1370, 1391, 1406, 1440, 1449, 1457, 1467, 1471, 1520, 1558, 1623, 1656, 1674, 1679, 1694, 2986, 3041, 3053, 3093, 3094, 3142, 3164, 3170, 3174, 3175, 3186, 3195, 3203, 3271, 3572, 3676, 3803
Zero-point energy: 733 kJ/mol
Entropy at 298.15 K (vibrations below 60 cm^-1 counted as 60): 529.9 J/(mol K)
Rotational constants (GHz): 0.907, 0.273, 0.252

33
C=CO[C@H](/C=C\c1ccc(N)cc1)CCO
H 3.7567 0.4131 1.8614
H 3.7337 1.4271 -1.0690
C 1.8774 0.7384 -1.8050
C -2.2567 0.5966 -1.6830
C -2.1260 -1.7998 -0.3076
H 0.3486 0.2418 2.8228
C 1.3285 0.5504 2.4520
H 0.8530 0.4508 -1.6300
C 0.2093 1.9136 0.6730
O 3.6900 -0.0581 2.6970
C -2.8174 -0.5443 -2.2333
H -2.3181 1.5311 -2.2257
H 2.2205 -0.8548 3.8124
H 2.2031 -1.3901 2.1324
C 2.7189 1.1283 -0.8483
N -3.3643 -2.9017 -2.0769
H -3.4678 -2.8992 -3.0773
H 1.5938 1.4757 2.9676
H 2.2458 0.7213 -2.8183
H -2.0947 -2.7284 0.2478
C -0.9771 1.7970 0.0630
C -1.5947 0.5661 -0.4506
C 2.3564 -0.5216 2.7850
H 0.5418 2.8995 0.9786
H 0.9116 -0.1051 0.4486
O 2.4936 1.2091 0.4916
C -2.7506 -1.7643 -1.5552
C -1.5606 -0.6531 0.2320
H -3.3155 -0.4928 -3.1929
H -2.9836 -3.7718 -1.7460
H -1.5326 2.7100 -0.1217
H -1.1121 -0.7037 1.2146
C 1.1892 0.8189 0.9611

C=C[C@H](CC#N)S/C=C/CO, C8H11NOS:

Harmonic vibrations (cm^-1): 29, 42, 73, 76, 79, 108, 169, 183, 241, 266, 298, 315, 329, 367, 401, 434, 499, 537, 653, 798, 822, 837, 854, 946, 949, 954, 982, 986, 1013, 1063, 1076, 1116, 1146, 1195, 1207, 1257, 1269, 1308, 1315, 1330, 1359, 1367, 1420, 1462, 1480, 1510, 1664, 1688, 2301, 3021, 3059, 3076, 3095, 3111, 3146, 3148, 3157, 3165, 3244, 3838
Zero-point energy: 460 kJ/mol
Entropy at 298.15 K (vibrations below 60 cm^-1 counted as 60): 483.9 J/(mol K)
Rotational constants (GHz): 2.000, 0.370, 0.346

22
C=C[C@H](CC#N)S/C=C/CO
H 0.3498 1.1777 -3.3454
H 0.7646 -0.3053 3.2934
H 0.9865 2.8230 -3.3595
C -0.2307 -0.5245 1.3806
H 0.5062 -1.2154 0.9709
S 0.2978 1.1782 0.9843
C 1.2045 1.8026 -1.4955
C -0.4887 -1.9707 3.3680
C -0.2099 -0.6101 2.9123
H -2.3919 -0.1963 1.1909
C 1.1649 1.8144 -2.9893
N -0.6988 -3.0557 3.7067
H 2.6229 0.5539 -3.2158
H 1.9726 2.4006 -1.0185
C 0.3451 1.0901 -0.7620
C -1.5826 -0.8176 0.8224
C -1.8157 -1.7675 -0.0814
O 2.4088 1.4251 -3.5553
H -1.0162 -2.3937 -0.4551
H -0.9569 0.0645 3.3325
H -2.8114 -1.9520 -0.4564
H -0.4210 0.4789 -1.2279

C=C[C@H](CC#N)S/C=C\CO, C8H11NOS:

Harmonic vibrations (cm^-1): 26, 47, 68, 77, 83, 88, 155, 212, 263, 276, 296, 309, 340, 367, 424, 484, 536, 588, 656, 716, 775, 821, 855, 945, 950, 952, 971, 981, 1012, 1063, 1078, 1080, 1146, 1198, 1207, 1238, 1257, 1315, 1329, 1348, 1358, 1387, 1422, 1462, 1480, 1506, 1658, 1688, 2301, 3020, 3059, 3076, 3089, 3111, 3147, 3158, 3159, 3178, 3245, 3840
Zero-point energy: 460 kJ/mol
Entropy at 298.15 K (vibrations below 60 cm^-1 counted as 60): 482.6 J/(mol K)
Rotational constants (GHz): 2.091, 0.388, 0.352

22
C=C[C@H](CC#N)S/C=C\CO
C -0.4717 1.1767 -0.3672
C -0.0735 -3.2499 1.4083
C 0.8122 -1.1087 0.4203
H -1.0323 -2.7253 1.4602
C 0.7933 1.9592 -0.2530
S -0.5604 -0.1334 0.9030
N -1.8856 3.9033 -1.9778
H 1.6067 -0.5660 -0.0771
C 1.7070 2.0223 -1.2197
H 0.2461 -3.4549 2.4297
C 0.9410 -2.4084 0.7057
H -1.6597 2.5203 0.8456
C -1.7120 2.0500 -0.1373
H -2.6136 1.4385 -0.1656
C -1.8172 3.0933 -1.1563
H 0.9438 2.4838 0.6843
O -0.2165 -4.5236 0.7960
H 1.8585 -2.9083 0.4188
H -0.5388 0.7069 -1.3485
H -0.5014 -4.3833 -0.1091
H 1.5648 1.5040 -2.1589
H 2.6094 2.6034 -1.1015